Computed electron affinities of radicals (isolated molecules, 298.15 K, ±0.6 kcal/mol)

| radical | anion | electron affinity (kcal/mol) |
| --- | --- | --- |
| N[C](C(=O)O)C(=O)NCBr | N[C-](C(=O)O)C(=O)NCBr | 57.3 |
| NC(C(=O)O)C(=O)[N]CBr | NC(C(=O)O)C(=O)[N-]CBr | 98.6 |
| [CH2]C(=O)OC(C=O)C=Cc1ccc(C#N)cc1 | [CH2-]C(=O)OC(C=O)C=Cc1ccc(C#N)cc1 | 59.6 |
| CC(=O)O[C](C=O)C=Cc1ccc(C#N)cc1 | CC(=O)O[C-](C=O)C=Cc1ccc(C#N)cc1 | 64.1 |